## Conformers, computed (isolated molecules, atoms numbered as in the SMILES, hydrogens last, ±0.004 eV)

### CC(=O)Nc1nc(C(C)(C)C)c[nH]1

conformer: shape, ΔE (eV)
1: C1-C2-N4-C5 -180°; C2-N4-C5-N6 180°; N6-C7-C8-C9 180°; hydrogen bond N13-H···O3 2.05 Å, 0.000
2: C1-C2-N4-C5 -178°; C2-N4-C5-N6 179°; N6-C7-C8-C9 59°; hydrogen bond N13-H···O3 2.06 Å, 0.001
3: C1-C2-N4-C5 0°; C2-N4-C5-N6 1°; N6-C7-C8-C9 179°, 0.332

### C[Si](C)(C)C1=C[C@H]([C@@H]2CO2)C1

1: C1-Si2-C5-C6 120°; C6-C7-C8-C9 156°, 0.000
2: C1-Si2-C5-C6 -120°; C6-C7-C8-C9 29°, 0.012
3: C1-Si2-C5-C6 -121°; C6-C7-C8-C9 -73°, 0.031

### C#CC[C@H](Cl)CS

1: C2-C3-C4-Cl5 -175°; C3-C4-C6-S7 57°; C4-C6-S7-H14 66°, 0.000
2: C2-C3-C4-Cl5 71°; C3-C4-C6-S7 -62°; C4-C6-S7-H14 79°, 0.011
3: C2-C3-C4-Cl5 -174°; C3-C4-C6-S7 -171°; C4-C6-S7-H14 -63°, 0.011
4: C2-C3-C4-Cl5 67°; C3-C4-C6-S7 -63°; C4-C6-S7-H14 -72°, 0.031
5: C2-C3-C4-Cl5 180°; C3-C4-C6-S7 55°; C4-C6-S7-H14 -83°, 0.036

14
C#CC[C@H](Cl)CS conformer 1, 0.000 eV
C -2.244 -1.460 0.814
C -1.689 -0.582 0.203
C -0.982 0.485 -0.502
C 0.293 0.872 0.240
Cl 1.030 2.283 -0.585
C 1.310 -0.250 0.365
S 1.849 -0.989 -1.196
H -2.748 -2.233 1.339
H -0.722 0.157 -1.509
H -1.623 1.361 -0.588
H 0.043 1.223 1.240
H 2.174 0.096 0.926
H 0.846 -1.066 0.920
H 2.464 0.102 -1.667

14
C#CC[C@H](Cl)CS conformer 2, 0.011 eV
C -0.233 1.084 2.292
C 0.355 0.408 1.487
C 1.030 -0.421 0.492
C 0.675 -0.048 -0.945
Cl 1.429 1.526 -1.366
C -0.814 0.068 -1.213
S -1.703 -1.488 -0.938
H -0.734 1.686 3.009
H 0.750 -1.465 0.643
H 2.110 -0.351 0.618
H 1.121 -0.778 -1.615
H -1.248 0.853 -0.599
H -0.975 0.322 -2.258
H -1.763 -1.395 0.395

14
C#CC[C@H](Cl)CS conformer 3, 0.011 eV
C -2.359 -1.283 0.989
C -1.161 -1.204 0.884
C 0.285 -1.084 0.712
C 0.628 -0.186 -0.476
Cl 2.406 -0.231 -0.706
C 0.173 1.244 -0.266
S 0.320 2.299 -1.725
H -3.412 -1.362 1.094
H 0.719 -2.070 0.551
H 0.738 -0.674 1.616
H 0.199 -0.587 -1.391
H -0.891 1.232 -0.029
H 0.705 1.685 0.576
H 1.651 2.223 -1.828

14
C#CC[C@H](Cl)CS conformer 4, 0.031 eV
C 0.680 -2.621 -0.483
C 0.703 -1.609 0.170
C 0.720 -0.366 0.935
C -0.500 0.513 0.677
Cl -1.974 -0.292 1.314
C -0.739 0.832 -0.788
S 0.610 1.793 -1.525
H 0.661 -3.521 -1.046
H 0.776 -0.587 2.000
H 1.606 0.211 0.666
H -0.401 1.432 1.251
H -0.794 -0.093 -1.359
H -1.678 1.364 -0.909
H 0.330 2.945 -0.904

### CC(C)CC=C=CP(C)C

1: C1-C2-C4-C5 -64°; C2-C4-C5-C6 130°; C6-C7-P8-C9 14°, 0.000
2: C1-C2-C4-C5 177°; C2-C4-C5-C6 -110°; C6-C7-P8-C9 -118°, 0.014
3: C1-C2-C4-C5 61°; C2-C4-C5-C6 109°; C6-C7-P8-C9 -115°, 0.024
4: C1-C2-C4-C5 176°; C2-C4-C5-C6 -113°; C6-C7-P8-C9 -11°, 0.026
5: C1-C2-C4-C5 63°; C2-C4-C5-C6 -127°; C6-C7-P8-C9 -62°, 0.039

### C#CC/C(=C/Cl)C1CC1

1: C2-C3-C4-C5 -116°; C3-C4-C7-C8 -68°, 0.000
2: C2-C3-C4-C5 1°; C3-C4-C7-C8 58°, 0.017
3: C2-C3-C4-C5 121°; C3-C4-C7-C8 -56°, 0.036
4: C2-C3-C4-C5 0°; C3-C4-C7-C8 -142°, 0.068

18
C#CC/C(=C/Cl)C1CC1 conformer 1, 0.000 eV
C -1.127 1.343 -2.305
C -1.049 1.265 -1.105
C -0.968 1.174 0.355
C -0.547 -0.187 0.863
C -1.435 -0.867 1.591
Cl -1.120 -2.423 2.271
C 0.819 -0.693 0.602
C 1.278 -1.047 -0.797
C 1.864 0.138 -0.095
H -1.195 1.410 -3.362
H -0.261 1.924 0.716
H -1.942 1.427 0.773
H -2.425 -0.499 1.810
H 1.186 -1.357 1.371
H 0.591 -0.850 -1.605
H 1.878 -1.938 -0.899
H 2.875 0.069 0.277
H 1.579 1.112 -0.462

18
C#CC/C(=C/Cl)C1CC1 conformer 2, 0.017 eV
C -3.548 -0.658 -0.919
C -2.561 -0.432 -0.267
C -1.357 -0.166 0.514
C -0.163 0.329 -0.273
C -0.254 0.525 -1.588
Cl 1.021 1.170 -2.555
C 1.047 0.624 0.539
C 1.661 -0.463 1.385
C 2.386 0.055 0.177
H -4.421 -0.860 -1.489
H -1.585 0.574 1.285
H -1.073 -1.074 1.049
H -1.152 0.315 -2.147
H 1.056 1.614 0.979
H 1.234 -1.452 1.312
H 2.028 -0.196 2.364
H 3.253 0.681 0.324
H 2.427 -0.586 -0.689

18
C#CC/C(=C/Cl)C1CC1 conformer 3, 0.036 eV
C 2.986 -1.055 -0.766
C 1.900 -0.665 -1.115
C 0.578 -0.181 -1.517
C -0.059 0.668 -0.441
C -0.388 1.926 -0.740
Cl -1.074 3.038 0.386
C -0.236 0.049 0.897
C -0.997 -1.245 1.020
C -1.577 0.027 1.570
H 3.944 -1.400 -0.467
H -0.058 -1.045 -1.721
H 0.665 0.384 -2.445
H -0.233 2.355 -1.718
H 0.626 0.143 1.547
H -1.449 -1.645 0.124
H -0.622 -1.985 1.710
H -1.603 0.161 2.640
H -2.403 0.469 1.035

18
C#CC/C(=C/Cl)C1CC1 conformer 4, 0.068 eV
C 0.016 1.041 -3.692
C 0.179 0.360 -2.712
C 0.383 -0.470 -1.530
C -0.031 0.140 -0.203
C -0.553 1.367 -0.197
Cl -1.086 2.234 1.203
C 0.223 -0.779 0.935
C -0.694 -0.915 2.128
C 0.671 -0.328 2.305
H -0.126 1.637 -4.559
H -0.163 -1.409 -1.657
H 1.439 -0.743 -1.465
H -0.685 1.929 -1.107
H 0.667 -1.712 0.613
H -1.534 -0.243 2.182
H -0.873 -1.916 2.489
H 0.737 0.733 2.480
H 1.428 -0.927 2.786

### CS(=O)(=O)/C=C/C(=O)CC(F)F

1: C1-S2-C5-C6 -119°; C5-C6-C7-O8 -3°; C6-C7-C9-C10 169°; C7-C9-C10-F11 170°, 0.000
2: C1-S2-C5-C6 -117°; C5-C6-C7-O8 1°; C6-C7-C9-C10 166°; C7-C9-C10-F11 172°, 0.001
3: C1-S2-C5-C6 -114°; C5-C6-C7-O8 -166°; C6-C7-C9-C10 -102°; C7-C9-C10-F11 66°, 0.013
4: C1-S2-C5-C6 115°; C5-C6-C7-O8 -2°; C6-C7-C9-C10 -71°; C7-C9-C10-F11 -52°, 0.055